**Computed conformers (gas phase, atoms numbered as in the SMILES, hydrogens last, from a machine-learned potential, ±0.1 kcal/mol)**

**CSc1ccc(B(O)O)cc1**

conformer	shape	energy above the lowest (kcal/mol)
1	C1-S2-C3-C4 84°; C5-C6-B7-O8 3°; C6-B7-O8-H17 1°; C6-B7-O9-H18 -180°	0.00
2	C1-S2-C3-C4 92°; C5-C6-B7-O8 -1°; C6-B7-O8-H17 180°; C6-B7-O9-H18 -180°	1.87
3	C1-S2-C3-C4 89°; C5-C6-B7-O8 -1°; C6-B7-O8-H17 0°; C6-B7-O9-H18 0°	3.13

**CSc1ccc(CC(=O)O)cc1**

conformer	shape	energy above the lowest (kcal/mol)
1	C1-S2-C3-C4 -2°; C5-C6-C7-C8 91°; C6-C7-C8-O9 99°; C7-C8-O10-H20 177°	0.00
2	C1-S2-C3-C4 0°; C5-C6-C7-C8 -83°; C6-C7-C8-O9 8°; C7-C8-O10-H20 -179°	0.39
3	C1-S2-C3-C4 -124°; C5-C6-C7-C8 83°; C6-C7-C8-O9 -96°; C7-C8-O10-H20 -177°	0.95
4	C1-S2-C3-C4 113°; C5-C6-C7-C8 76°; C6-C7-C8-O9 -94°; C7-C8-O10-H20 -176°	1.02
5	C1-S2-C3-C4 -122°; C5-C6-C7-C8 96°; C6-C7-C8-O9 4°; C7-C8-O10-H20 -180°	1.22

**CSc1ccc(CN)cc1**

conformer	shape	energy above the lowest (kcal/mol)
1	C1-S2-C3-C4 -1°; C5-C6-C7-N8 -36°; C6-C7-N8-H18 -67°	0.00
2	C1-S2-C3-C4 -58°; C5-C6-C7-N8 -42°; C6-C7-N8-H18 178°	0.79
3	C1-S2-C3-C4 -125°; C5-C6-C7-N8 -88°; C6-C7-N8-H18 58°	0.89
4	C1-S2-C3-C4 126°; C5-C6-C7-N8 -89°; C6-C7-N8-H18 -58°	0.91

**CSc1ccc(Cc2ccccc2)cc1**

conformer	shape	energy above the lowest (kcal/mol)
1	C1-S2-C3-C4 180°; C5-C6-C7-C8 -59°; C6-C7-C8-C9 115°	0.00
2	C1-S2-C3-C4 -1°; C5-C6-C7-C8 110°; C6-C7-C8-C9 121°	0.04
3	C1-S2-C3-C4 -8°; C5-C6-C7-C8 -61°; C6-C7-C8-C9 -64°	0.14
4	C1-S2-C3-C4 -108°; C5-C6-C7-C8 124°; C6-C7-C8-C9 -62°	0.79
5	C1-S2-C3-C4 -74°; C5-C6-C7-C8 -64°; C6-C7-C8-C9 -65°	0.89

**CSc1ccc(N(C)C)cc1**

conformer	shape	energy above the lowest (kcal/mol)
1	C1-S2-C3-C4 -95°; C5-C6-N7-C8 -163°	0.00
2	C1-S2-C3-C4 -92°; C5-C6-N7-C8 17°	0.05
3	C1-S2-C3-C4 -139°; C5-C6-N7-C8 1°	0.94

**CSc1ccc(N=[N+]=[N-])cc1**

conformer	shape	energy above the lowest (kcal/mol)
1	C1-S2-C3-C4 180°; C5-C6-N7-N8 -1°	0.00
2	C1-S2-C3-C4 61°; C5-C6-N7-N8 179°	0.69